## Calculated enthalpies of isomers (isolated molecules, 298.15 K)

### C15H28N2 (±0.3 kcal/mol)

isomer                                enthalpy above the lowest of these (kcal/mol)
CN(C)[C@@H]1CCCC[C@@H]1/C=N/C1CCCCC1  0.0
CN(C)[C@@H]1CCCC[C@H]1/C=N\C1CCCCC1   0.1
CN(C)[C@@H]1CCCC[C@H]1/C=N/C1CCCCC1   2.4
CN(C)[C@@H]1CCCC[C@@H]1/C=N\C1CCCCC1  4.5

### C7H6N8OS (±0.3 kcal/mol)

isomer                                 enthalpy above the lowest of these (kcal/mol)
N#C[C@@H](S)N(/C=N/c1nnc[nH]1)c1ncon1  0.0
N#C[C@@H](S)N(/C=N\c1nnc[nH]1)c1ncon1  7.2

### C9H13NO2 (±0.5 kcal/mol)

isomer                            enthalpy above the lowest of these (kcal/mol)
COc1cc(C)cc(CCO)n1                0.0
N#C[C@@H]1CCO[C@@H]2OCC[C@@H]2C1  16.1

### C13H17N3O3S (±0.3 kcal/mol)

isomer                                              enthalpy above the lowest of these (kcal/mol)
O=C(Oc1cnsn1)[C@@]12CCN[C@@H]1C[C@@H]1OCCC[C@H]12   0.0
O=C(Oc1cnsn1)[C@@]12CCN[C@@H]1C[C@H]1OCCC[C@@H]12   0.2
O=C(Oc1cnsn1)[C@@]12CCN[C@@H]1C[C@H]1OCCC[C@H]12    2.1
O=C(Oc1cnsn1)[C@@]12CCN[C@@H]1C[C@@H]1OCCC[C@@H]12  3.0

### C10H18N8O4 (±0.3 kcal/mol)

isomer                                                   enthalpy above the lowest of these (kcal/mol)
CN[C@@]1(N)OCC[C@H](NC(=O)Nc2nc(N)n[nH]2)[C@@H]1C(=O)O   0.0
CN[C@@]1(N)OCC[C@H](NC(=O)Nc2nc(N)n[nH]2)[C@H]1C(=O)O    0.1
CN[C@@]1(N)OCC[C@@H](NC(=O)Nc2nc(N)n[nH]2)[C@@H]1C(=O)O  1.7
CN[C@@]1(N)OCC[C@@H](NC(=O)Nc2nc(N)n[nH]2)[C@H]1C(=O)O   4.3

### C9H14N2O2 (±0.2 kcal/mol)

isomer                          enthalpy above the lowest of these (kcal/mol)
CC[C@@H](O)O/C(C)=C\c1cnc[nH]1  0.0
CC[C@@H](O)O/C(C)=C/c1cnc[nH]1  2.0

### C7H11NO (±0.19 kcal/mol)

isomer                       enthalpy above the lowest of these (kcal/mol)
C=C(C)[C@@H]1C(=O)N[C@H]1C   0.0
C=C(C)[C@@H]1C(=O)N[C@@H]1C  0.7

### C6H14N2OS (±0.2 kcal/mol)

isomer                    enthalpy above the lowest of these (kcal/mol)
C/N=C(/CN(C)C)[S@@](C)=O  0.0
C/N=C(\CN(C)C)[S@@](C)=O  0.3